Reaction energies (calculated, gas phase, 298.15 K, ±1.8 kJ/mol)

| reaction | type | reaction enthalpy (kJ/mol) | ΔG (kJ/mol) |
| --- | --- | --- | --- |
| OC=CCCl + hydrogen chloride (Cl) -> OC(Cl)CCCl | addition of hydrogen chloride to the C=C bond | -67 | -23 |
| OC=CCCl + hydrogen bromide (Br) -> OC(Br)CCCl | addition of hydrogen bromide to the C=C bond | -72 | -27 |
| OC=CCCl + methane (C) -> CC=CO + chloromethane (CCl) | exchange of groups with methane | 18 | 10 |
| OC=CCCl + methane (C) -> vinyl alcohol (C=CO) + chloroethane (CCCl) | exchange of groups with methane | 14 | 6 |
| OC=CCCl + hydrogen bromide (Br) -> OCC(Br)CCl | addition of hydrogen bromide to the C=C bond | -61 | -16 |
| OC=CCCl + chlorine (ClCl) -> OC=CC(Cl)Cl + hydrogen chloride (Cl) | chlorination of a saturated carbon | -110 | -108 |
| OC=CCCl + water (O) -> OC(O)CCCl | addition of water to the C=C bond | -67 | -18 |
| OC=CCCl + water (O) -> OCC(O)CCl | addition of water to the C=C bond | -39 | 9 |